**Computed bonds broken and formed (gas phase, 298.15 K, bond dissociation enthalpies in kJ/mol, from a machine-learned potential, ±2 kJ/mol)**

Cc1cccc(B(O)O)c1 + hydrogen peroxide (OO) -> methanol (CO) + OB(O)c1cccc(O)c1; broken C-C in Cc1cccc(B(O)O)c1 430.9, O-O in hydrogen peroxide (OO) 209.5; formed C-O in methanol (CO) 384.1, C-O in OB(O)c1cccc(O)c1 467.5; ΔH 640.4 - 851.6 = -211.2 kJ/mol